Computed conformers (gas phase, atoms numbered as in the SMILES, hydrogens last, from a machine-learned potential, ±0.1 kcal/mol)

**O=C(Oc1cccc2onnc12)[C@H]1CC[C@H]2NCCCC[C@H]2N1**

conformer: shape | ΔE (kcal/mol)
1: O1-C2-O3-C4 10°; C2-O3-C4-C5 -117°; O1-C2-C13-C14 -93°; C2 on C13 equatorial; N17 on C16 axial; C21 on C22 equatorial | 0.00
2: O1-C2-O3-C4 6°; C2-O3-C4-C5 -114°; O1-C2-C13-C14 -126° | 0.77
3: O1-C2-O3-C4 -13°; C2-O3-C4-C5 123°; O1-C2-C13-C14 3° | 1.27
4: O1-C2-O3-C4 -4°; C2-O3-C4-C5 115°; O1-C2-C13-C14 11° | 2.08
5: O1-C2-O3-C4 -6°; C2-O3-C4-C5 115°; O1-C2-C13-C14 -139° | 2.20

**O=C(Oc1cccc2onnc12)[C@H]1CC[C@@H]2NCCCC[C@H]2N1**

1: O1-C2-O3-C4 10°; C2-O3-C4-C5 -118°; O1-C2-C13-C14 -94°; C2 on C13 equatorial; N17 on C16 equatorial; C21 on C22 equatorial | 0.00
2: O1-C2-O3-C4 3°; C2-O3-C4-C5 -53°; O1-C2-C13-C14 -94°; C2 on C13 equatorial; N17 on C16 equatorial; C21 on C22 equatorial | 0.74
3: O1-C2-O3-C4 -7°; C2-O3-C4-C5 115°; O1-C2-C13-C14 87°; C2 on C13 equatorial; N17 on C16 equatorial; C21 on C22 equatorial | 0.90
4: O1-C2-O3-C4 8°; C2-O3-C4-C5 -116°; O1-C2-C13-C14 -129°; C2 on C13 equatorial; N17 on C16 equatorial; C21 on C22 equatorial | 2.75
5: O1-C2-O3-C4 11°; C2-O3-C4-C5 -118°; O1-C2-C13-C14 -100°; hydrogen bond N23-H···O1 2.24 Å | 3.22

**O=C(Oc1ccccc1)/C(=N/[C@H]1CC[C@H](/C=N\O)C1)c1nnon1**

1: O1-C2-O3-C4 -3°; C2-O3-C4-C5 -123°; O1-C2-C10-N11 153°; C10-N11-C12-C13 98°; C14-C15-C16-N17 92° | 0.00
2: O1-C2-O3-C4 -1°; C2-O3-C4-C5 -58°; O1-C2-C10-N11 168°; C10-N11-C12-C13 118°; C14-C15-C16-N17 162° | 0.39
3: O1-C2-O3-C4 4°; C2-O3-C4-C5 -60°; O1-C2-C10-N11 29°; C10-N11-C12-C13 145°; C14-C15-C16-N17 161° | 0.86
4: O1-C2-O3-C4 2°; C2-O3-C4-C5 -60°; O1-C2-C10-N11 -162°; C10-N11-C12-C13 138°; C14-C15-C16-N17 -56° | 0.87
5: O1-C2-O3-C4 5°; C2-O3-C4-C5 -118°; O1-C2-C10-N11 74°; C10-N11-C12-C13 81°; C14-C15-C16-N17 83° | 1.90